**Isomers of C13H24FPS (computed, gas phase, 298.15 K, ±1.1 kJ/mol)**

| isomer | relative enthalpy (kJ/mol) |
| --- | --- |
| CS[C@@]12CCC[C@H](P(C)C)C[C@@H]1[C@H](F)CC2 | 0.0 |
| CS[C@@]12CCC[C@H](P(C)C)C[C@@H]1[C@@H](F)CC2 | 3.1 |
| CS[C@@]12CCC[C@@H](P(C)C)C[C@H]1[C@H](F)CC2 | 10.8 |
| CS[C@@]12CCC[C@@H](P(C)C)C[C@H]1[C@@H](F)CC2 | 19.2 |